# Conformers (calculated, gas phase, atoms numbered as in the SMILES, hydrogens last, ±0.1 kcal/mol)

## Cc1[nH]ccc1CC(=O)c1ccccc1OC(F)(F)F

conformer	shape	relative energy (kcal/mol)
1	C5-C6-C7-C8 -111°; C6-C7-C8-O9 -119°; C7-C8-C10-C11 -141°; C14-C15-O16-C17 -89°; C15-O16-C17-F18 -59°	0.00
2	C5-C6-C7-C8 -116°; C6-C7-C8-O9 -122°; C7-C8-C10-C11 -141°; C14-C15-O16-C17 -89°; C15-O16-C17-F18 -59°	0.05
3	C5-C6-C7-C8 -125°; C6-C7-C8-O9 -128°; C7-C8-C10-C11 -142°; C14-C15-O16-C17 11°; C15-O16-C17-F18 55°	0.46
4	C5-C6-C7-C8 51°; C6-C7-C8-O9 -125°; C7-C8-C10-C11 -139°; C14-C15-O16-C17 -11°; C15-O16-C17-F18 -174°	0.71
5	C5-C6-C7-C8 36°; C6-C7-C8-O9 -131°; C7-C8-C10-C11 -143°; C14-C15-O16-C17 20°; C15-O16-C17-F18 -70°	1.00

## O[C@H](S)Cc1ccccc1

conformer	shape	relative energy (kcal/mol)
1	H11-O1-C2-S3 -41°; O1-C2-S3-H13 -69°; O1-C2-C4-C5 69°; C2-C4-C5-C6 -74°	0.00
2	H11-O1-C2-S3 58°; O1-C2-S3-H13 64°; O1-C2-C4-C5 61°; C2-C4-C5-C6 -84°	0.18
3	H11-O1-C2-S3 -43°; O1-C2-S3-H13 -64°; O1-C2-C4-C5 -169°; C2-C4-C5-C6 -101°	0.87
4	H11-O1-C2-S3 -49°; O1-C2-S3-H13 -65°; O1-C2-C4-C5 -65°; C2-C4-C5-C6 -98°	0.88